Computed bond lengths and angles (isolated molecules, atoms numbered as in the SMILES, hydrogens last)

**CC(=O)ON1CCN(C=O)CC1**

bond	length (Å)
C1-C2	1.501
C2=O3	1.198
C2-O4	1.361
O4-N5	1.444
N5-C6	1.459
C6-C7	1.520
C7-N8	1.448
N8-C9	1.355
C9=O10	1.214
N8-C11	1.445
C11-C12	1.521
C12-N5	1.461

angle	value (degrees)
C1-C2-O3	126.2
C1-C2-O4	109.4
O3-C2-O4	124.4
C2-O4-N5	112.8
O4-N5-C6	103.7
O4-N5-C12	107.2
C6-N5-C12	110.5
N5-C6-C7	108.1
C6-C7-N8	109.6
C7-N8-C9	121.2
C7-N8-C11	115.7
C9-N8-C11	122.9
N8-C9-O10	125.3
N8-C11-C12	110.0

**CC(=O)ON1CCN(CN)CC1**

bond	length (Å)
C1-C2	1.502
C2=O3	1.198
C2-O4	1.358
O4-N5	1.446
N5-C6	1.460
C6-C7	1.516
C7-N8	1.457
N8-C9	1.462
C9-N10	1.441
N8-C11	1.455
C11-C12	1.516
C12-N5	1.456

angle	value (degrees)
C1-C2-O3	125.7
C1-C2-O4	109.5
O3-C2-O4	124.7
C2-O4-N5	112.8
O4-N5-C6	107.3
O4-N5-C12	103.9
C6-N5-C12	109.9
N5-C6-C7	107.8
C6-C7-N8	110.3
C7-N8-C9	110.3
C7-N8-C11	109.3
C9-N8-C11	111.8
N8-C9-N10	115.2
N8-C11-C12	110.2

**CC(C)(C)N1CCN(Br)CC1**

bond	length (Å)
C1-C2	1.532
C2-C3	1.528
C2-C4	1.528
C2-N5	1.483
N5-C6	1.457
C6-C7	1.520
C7-N8	1.463
N8-Br9	1.900
N8-C10	1.463
C10-C11	1.520
C11-N5	1.457

angle	value (degrees)
C1-C2-C3	109.3
C1-C2-C4	109.3
C1-C2-N5	113.4
C3-C2-C4	107.4
C3-C2-N5	108.7
C4-C2-N5	108.6
C2-N5-C6	114.6
C2-N5-C11	114.5
C6-N5-C11	108.3
N5-C6-C7	110.1
C6-C7-N8	108.0
C7-N8-Br9	108.5
C7-N8-C10	109.0
Br9-N8-C10	108.6

**CC(C)(C)N1CCN(C(=O)O)CC1**

bond	length (Å)
C1-C2	1.528
C2-C3	1.529
C2-C4	1.532
C2-N5	1.485
N5-C6	1.460
C6-C7	1.517
C7-N8	1.449
N8-C9	1.350
C9=O10	1.213
C9-O11	1.359
N8-C12	1.450
C12-C13	1.519
C13-N5	1.458

angle	value (degrees)
C1-C2-C3	107.4
C1-C2-C4	109.3
C1-C2-N5	108.7
C3-C2-C4	109.2
C3-C2-N5	108.8
C4-C2-N5	113.2
C2-N5-C6	114.3
C2-N5-C13	114.4
C6-N5-C13	108.3
N5-C6-C7	110.3
C6-C7-N8	109.8
C7-N8-C9	119.4
C7-N8-C12	114.6
C9-N8-C12	124.7

**CC(C)(C)N1CCN(C(F)(F)F)CC1**

bond	length (Å)
C1-C2	1.532
C2-C3	1.529
C2-C4	1.528
C2-N5	1.484
N5-C6	1.458
C6-C7	1.516
C7-N8	1.464
N8-C9	1.397
C9-F10	1.356
C9-F11	1.334
C9-F12	1.334
N8-C13	1.464
C13-C14	1.516
C14-N5	1.457

angle	value (degrees)
C1-C2-C3	109.3
C1-C2-C4	109.3
C1-C2-N5	113.3
C3-C2-C4	107.3
C3-C2-N5	108.7
C4-C2-N5	108.7
C2-N5-C6	114.6
C2-N5-C14	114.6
C6-N5-C14	108.0
N5-C6-C7	110.2
C6-C7-N8	109.1
C7-N8-C9	113.5
C7-N8-C13	110.6
C9-N8-C13	113.5

**CC(C)(C)N1CCN(C=O)CC1**

bond	length (Å)
C1-C2	1.529
C2-C3	1.529
C2-C4	1.532
C2-N5	1.485
N5-C6	1.458
C6-C7	1.521
C7-N8	1.444
N8-C9	1.352
C9=O10	1.216
N8-C11	1.447
C11-C12	1.520
C12-N5	1.461

angle	value (degrees)
C1-C2-C3	107.4
C1-C2-C4	109.3
C1-C2-N5	108.8
C3-C2-C4	109.3
C3-C2-N5	108.7
C4-C2-N5	113.2
C2-N5-C6	114.4
C2-N5-C12	114.6
C6-N5-C12	108.5
N5-C6-C7	109.8
C6-C7-N8	110.2
C7-N8-C9	123.1
C7-N8-C11	115.1
C9-N8-C11	121.7